Calculated bond dissociation enthalpies (gas phase, 298.15 K, ±1.8 kJ/mol)

NCC#CCS

bond  radicals formed     bond dissociation enthalpy (kJ/mol)
C-C   [CH2]N + [C]#CCS    489.1
C-C   [C]#CCN + [CH2]S    485.2
N-H   [NH]CC#CCS + [H]    423.5
S-H   NCC#CC[S] + [H]     366.1
C-H   NCC#C[CH]S + [H]    348.4
C-H   N[CH]C#CCS + [H]    339.8
C-N   [NH2] + [CH2]C#CCS  306.9
C-S   [CH2]C#CCN + [SH]   257.2

COC(C)(C)OC

bond  radicals formed        bond dissociation enthalpy (kJ/mol)
C-H   [CH2]C(C)(OC)OC + [H]  431.6
C-H   [CH2]OC(C)(C)OC + [H]  402.0
C-O   C[O] + CO[C](C)C       376.0
C-C   CO[C](C)OC + [CH3]     368.8
C-O   [CH3] + COC(C)(C)[O]   349.4

C=Cc1cccnn1

bond  radicals formed       bond dissociation enthalpy (kJ/mol)
C-C   [CH]=C + [c]1cccnn1   474.5
C-H   C=Cc1c[c]cnn1 + [H]   465.4
C-H   [CH]=Cc1cccnn1 + [H]  463.3
C-H   C=Cc1[c]ccnn1 + [H]   460.8
C-H   C=Cc1cc[c]nn1 + [H]   456.4
C-H   C=[C]c1cccnn1 + [H]   445.3